Car of single atoms of H and O, H12O13, computed

Start (Å):
O -3.57 0.04 0.04
O -1.52 -0.06 0.07
H -0.38 -0.07 0.01
O 0.65 -0.01 -0.06
H 1.75 -0.02 0.02
O 2.78 -0.04 -0.10
H 3.77 0.15 -0.01
O 3.78 1.38 -0.04
H 2.81 1.43 -0.02
O 1.79 1.71 0.03
H 1.31 2.67 0.07
O 0.53 3.06 0.01
H -0.65 2.91 -0.07
O -1.67 2.76 0.11
H -2.13 1.74 0.04
O -2.96 1.47 -0.08
H -3.69 1.14 -0.03
O -1.19 -1.11 0.02
H -3.16 -1.05 -0.07
O -2.77 -2.00 0.01
H -1.71 -2.05 0.04
O 3.30 -1.11 -0.02
H 1.20 -1.07 -0.10
O 1.68 -2.05 0.03
H 2.86 -1.94 0.05

Relaxed: 2 H2O2, 2 H2O, HO2, O2 and 3 HO
Energy released: 3473 kJ/mol, ±2%

Relaxed positions (Å):
O (-3.62, -0.05, 1.48); O (-1.86, 2.46, 2.18); H (-0.17, -0.58, -0.13); O (0.58, -0.03, -0.44); H (1.32, -0.17, 0.17); O (3.07, -0.47, 0.67); H (3.79, 0.13, 0.41); O (5.04, 1.04, -0.73); H (4.61, 0.92, -1.60); O (2.80, 0.48, -2.53); H (0.16, 1.69, -0.59); O (-0.12, 2.64, -0.65); H (-1.69, 2.83, 0.21); O (-2.52, 2.88, 0.73); H (-3.63, 1.47, 0.40); O (-4.09, 0.62, 0.29); H (-4.45, -0.21, 1.94); O (-1.06, 1.54, 2.09); H (-2.26, -1.08, 0.78); O (-1.51, -1.53, 0.37); H (-1.88, -2.16, -0.24); O (3.54, -1.72, 0.11); H (1.41, -0.47, -1.79); O (2.17, -0.69, -2.40); H (3.21, -1.66, -0.79)

Heated to 2200 K, 1.5 ps at each temperature: 3 H2O2, 2 H2O (water), HO2, O2 (oxygen) and HO

* * *

Cube of single atoms of H, Na and O, Na6H6O6

Start (Å):
O -0.01 0.01 -0.03
O 3.61 0.04 0.03
H 3.92 1.68 -0.04
Na 3.82 3.53 0.00
H 2.46 4.05 0.07
Na 0.69 4.00 -0.04
O -0.09 2.71 0.01
Na 0.01 -0.05 2.85
H 2.71 -0.03 3.91
H 3.88 0.55 3.84
O 3.85 2.49 3.97
O 3.56 3.92 3.77
Na 1.69 3.98 3.91
O 0.06 3.86 3.90
Na -0.06 1.88 3.84
H 3.86 -0.08 2.03
Na 3.92 3.99 1.93
H 0.01 3.87 2.01

Relaxed: Na6H4O6 and H2 (hydrogen)
Energy released: 719 kcal/mol, ±2%

Relaxed positions (Å):
O (1.27, 0.88, 1.79); O (2.81, 0.02, -0.08); H (3.35, -0.75, 0.08); Na (4.29, 1.69, -0.34); H (3.22, 3.54, 0.40); Na (1.37, 3.17, 1.27); O (0.14, 1.26, 0.87); Na (0.81, 0.06, -0.83); H (2.39, 1.23, 4.21); H (2.40, 1.21, 4.96); O (4.02, 4.08, 3.82); O (3.73, 5.28, 3.28); Na (1.92, 4.52, 4.32); O (0.23, 3.70, 3.25); Na (-0.39, 1.61, 2.99); H (1.96, 0.49, 1.16); Na (4.91, 4.09, 1.67); H (-0.50, 4.32, 3.15)

* * *

Fish of single atoms of C and H, C7H8

Start (Å):
H 3.37 -0.06 -0.15
C 2.21 0.45 0.04
H 1.17 1.12 0.08
C 0.13 1.58 0.07
H -0.76 0.97 -0.01
C -1.61 0.23 -0.12
H -2.43 -0.60 0.02
C -3.13 -1.24 0.02
H -3.19 -0.01 -0.02
C -3.23 1.13 0.03
H -2.32 0.43 -0.12
C -0.78 -1.08 -0.11
H 0.21 -1.61 -0.04
C 1.16 -1.10 -0.08
H 2.13 -0.55 -0.05

Relaxed: C3H4 and 2 C2H2
Energy released: 3936 kJ/mol, ±2%

Relaxed positions (Å):
H 2.70 0.57 -0.65
C 3.54 -0.07 -0.52
H 0.43 1.68 -1.42
C 0.17 1.50 -0.38
H 0.45 2.30 0.30
C -1.03 0.65 -0.05
H -5.30 -2.20 0.95
C -5.51 -1.20 0.58
H -6.54 -0.89 0.42
C -4.53 -0.39 0.34
H -2.10 0.61 -0.02
C 0.12 0.08 0.14
H 0.70 -0.77 0.45
C 4.49 -0.79 -0.37
H 5.33 -1.42 -0.23

* * *

House of single atoms of Al, Cl and H, Al5H5Cl6

Start (Å):
Cl -3.33 0.04 0.06
H -1.77 -0.09 0.03
Al -0.21 0.00 0.05
Cl 1.40 -0.18 -0.06
H 2.93 0.01 0.00
Al 3.33 1.22 0.00
Cl 3.38 2.76 0.01
H 3.48 4.32 -0.03
Al 2.38 5.68 0.03
Cl 1.22 6.61 -0.03
H 0.20 7.85 0.02
Al -1.08 7.03 -0.01
Cl -2.16 5.93 -0.02
H -3.23 4.81 0.02
Al -3.35 3.20 -0.02
Cl -3.45 1.59 0.01

Relaxed: Al5H5Cl6
Energy released: 65.8 eV, ±2%

Heated to 2200 K, 1.5 ps at each temperature: Al2H2Cl3, Al2H2Cl and AlHCl2

* * *

Spiral of single atoms of H and N, H11N17

Start (Å):
N -1.01 -0.01 -0.05
N -0.79 -0.96 -0.01
H 0.06 -1.51 0.12
N 0.97 -1.28 0.05
H 1.75 -0.53 0.09
H 1.98 0.40 0.09
N 1.59 1.35 0.08
N 0.97 2.05 -0.05
H 0.01 2.44 0.05
H -0.91 2.30 -0.10
N -1.74 1.86 0.09
N -2.47 1.12 -0.01
N -2.80 0.25 -0.07
N -2.82 -0.70 0.05
N -2.54 -1.78 -0.15
H -1.89 -2.43 -0.04
N -1.17 -3.02 0.17
N -0.23 -3.25 -0.04
H 0.77 -3.23 -0.04
H 1.78 -3.07 -0.00
H 2.56 -2.50 -0.04
N 3.22 -1.58 -0.00
N 3.64 -0.72 -0.01
H 3.79 0.11 -0.06
N 3.73 1.09 -0.07
H 3.38 2.03 0.04
N 2.83 2.88 -0.06
N 2.08 3.62 0.08

Relaxed: H3N, H2N2, HN3, HN2, H2N and 5 other small pieces
Energy released: 1804 kcal/mol, ±2%

Relaxed positions (Å):
N (-1.38, 0.86, -0.54); N (-1.49, -0.22, -0.38); H (1.28, -2.64, 1.06); N (2.11, -2.12, 1.29); H (2.38, -2.42, 2.22); H (2.76, -0.07, 0.52); N (2.32, 0.87, 0.51); N (1.25, 0.83, 1.15); H (1.11, -0.13, 1.51); H (-1.84, 3.47, 0.02); N (-2.80, 3.78, 0.10); N (-3.54, 2.95, -0.45); N (-4.32, 2.28, -0.92); N (-5.17, -0.55, 1.09); N (-4.43, -1.26, 0.69); H (-2.50, -2.72, -0.05); N (-1.92, -3.58, 0.13); N (-0.81, -3.42, 0.47); H (2.84, -2.45, 0.67); H (1.91, -4.25, -1.28); H (2.49, -3.98, -1.66); N (5.69, -2.00, -1.50); N (4.76, -1.98, -0.93); H (5.16, 2.54, -1.50); N (4.82, 1.62, -1.21); H (3.93, 1.81, -0.74); N (1.62, 3.94, -0.16); N (0.54, 3.79, -0.05)

Heated to 2200 K, 1.5 ps at each temperature: H3N (ammonia), H2N2, HN3, H2N, 5 N2 (nitrogen) and 2 other small pieces

* * *

Spring of single atoms of H, O and S, H8S9O8

Start (Å):
S (1.82, -0.12, -0.03); O (1.55, 1.14, 0.29); H (0.55, 1.76, 0.40); S (-0.71, 1.74, 0.79); O (-1.57, 0.94, 1.06); H (-1.76, -0.24, 1.22); S (-1.27, -1.29, 1.47); O (-0.35, -1.80, 1.74); H (0.81, -1.63, 1.82); S (1.56, -0.80, 2.14); O (1.87, 0.32, 2.51); H (1.17, 1.26, 2.73); S (0.29, 1.81, 3.01); O (-1.03, 1.63, 3.21); H (-1.78, 0.75, 3.45); S (-1.79, -0.57, 3.70); O (-1.15, -1.50, 3.98); H (-0.03, -1.85, 4.15); S (1.16, -1.46, 4.50); O (1.74, -0.45, 4.73); H (1.74, 0.66, 5.01); S (0.92, 1.61, 5.30); O (-0.03, 1.87, 5.40); H (-1.18, 1.34, 5.66); S (-1.84, 0.33, 6.05)

Relaxed: 2 H2S2O2, H2S2O, 2 HSO and SO
Energy released: 8578 kJ/mol, ±2%

Heated to 2200 K, 1.5 ps at each temperature: 2 H2S2O2, H2S2O, HS2O2 and HSO